## Bond dissociation enthalpies (calculated, gas phase, 298.15 K, some bonds left out, from a machine-learned potential, ±2 kJ/mol)

### C#CC1CCCC1C(=O)OC

| bond | radicals formed | bond dissociation enthalpy (kJ/mol) |
| --- | --- | --- |
| C-C | [C]#C + COC(=O)C1[CH]CCC1 | 509 |
| C-C | C#CC1[CH]CCC1 + CO[C]=O | 383 |
| C-O | C#CC1CCCC1[C]=O + methoxy radical, C[O] | 420 |
| C-O | C#CC1CCCC1C([O])=O + methyl radical, [CH3] | 368 |
| C-H | [C]#CC1CCCC1C(=O)OC + hydrogen atom, [H] | 556 |
| C-H | C#C[C]1CCCC1C(=O)OC + hydrogen atom, [H] | 357 |
| C-H | C#CC1[CH]CCC1C(=O)OC + hydrogen atom, [H] | 412 |
| C-H | C#CC1C[CH]CC1C(=O)OC + hydrogen atom, [H] | 407 |
| C-H | C#CC1CC[CH]C1C(=O)OC + hydrogen atom, [H] | 405 |
| C-H | C#CC1CCC[C]1C(=O)OC + hydrogen atom, [H] | 380 |
| C-H | C#CC1CCCC1C(=O)O[CH2] + hydrogen atom, [H] | 416 |

### O=Cc1cccc([N+](=O)[O-])c1CO

| bond | radicals formed | bond dissociation enthalpy (kJ/mol) |
| --- | --- | --- |
| C-C | formyl radical, [CH]=O + O=[N+]([O-])c1ccc[c]c1CO | 400 |
| C-C | O=Cc1[c]c([N+](=O)[O-])ccc1 + [CH2]O | 415 |
| C-O | [CH2]c1c(C=O)cccc1[N+](=O)[O-] + hydroxyl radical, [OH] | 345 |
| C-H | O=[C]c1cccc([N+](=O)[O-])c1CO + hydrogen atom, [H] | 377 |
| C-H | O=Cc1[c]ccc([N+](=O)[O-])c1CO + hydrogen atom, [H] | 478 |
| C-H | O=Cc1c[c]cc([N+](=O)[O-])c1CO + hydrogen atom, [H] | 476 |
| C-H | O=Cc1cc[c]c([N+](=O)[O-])c1CO + hydrogen atom, [H] | 483 |
| C-H | O=Cc1cccc([N+](=O)[O-])c1[CH]O + hydrogen atom, [H] | 323 |
| O-H | [O]Cc1c(C=O)cccc1[N+](=O)[O-] + hydrogen atom, [H] | 449 |
| C-N | O=Cc1ccc[c]c1CO + O=[N+][O-] | 284 |

### COOCCC(=O)O

| bond | radicals formed | bond dissociation enthalpy (kJ/mol) |
| --- | --- | --- |
| C-O | methyl radical, [CH3] + [O]OCCC(=O)O | 283 |
| O-O | methoxy radical, C[O] + [O]CCC(=O)O | 163 |
| C-O | CO[O] + [CH2]CC(=O)O | 288 |
| C-C | [CH2]COOC + O=[C]O | 394 |
| C-O | COOCC[C]=O + hydroxyl radical, [OH] | 459 |
| C-H | COOC[CH]C(=O)O + hydrogen atom, [H] | 401 |
| O-H | COOCCC([O])=O + hydrogen atom, [H] | 459 |